Bond lengths and angles, computed (gas phase, atoms numbered as in the SMILES, hydrogens last)

N/C=C\[C@H]1C[C@H]1CF:

bond,length (Å)
N1-C2,1.387
C2=C3,1.341
C3-C4,1.485
C4-C5,1.500
C5-C6,1.503
C6-C7,1.488
C7-F8,1.399
C6-C4,1.519
N1-H9,1.009
N1-H10,1.005
C2-H11,1.082
C3-H12,1.081
C4-H13,1.084
C5-H14,1.082
C5-H15,1.079
C6-H16,1.082
C7-H17,1.089
C7-H18,1.089

angle,value (degrees)
N1-C2-C3,125.0
C2-C3-C4,122.9
C3-C4-C5,119.6
C3-C4-C6,122.0
C5-C4-C6,59.7
C4-C5-C6,60.8
C5-C6-C7,118.6
C5-C6-C4,59.5
C7-C6-C4,120.7
C6-C7-F8,109.9

N/C=C/[C@H]1C[C@H]1Cl:

bond,length (Å)
N1-C2,1.396
C2=C3,1.337
C3-C4,1.473
C4-C5,1.515
C5-C6,1.492
C6-Cl7,1.753
C6-C4,1.506
N1-H8,1.006
N1-H9,1.007
C2-H10,1.083
C3-H11,1.084
C4-H12,1.083
C5-H13,1.080
C5-H14,1.080
C6-H15,1.078

angle,value (degrees)
N1-C2-C3,125.6
C2-C3-C4,122.4
C3-C4-C5,120.3
C3-C4-C6,121.7
C5-C4-C6,59.2
C4-C5-C6,60.1
C5-C6-Cl7,119.2
C5-C6-C4,60.7
Cl7-C6-C4,120.0

N/C=C/[C@H]1C[C@@H]1Cl:

bond,length (Å)
N1-C2,1.394
C2=C3,1.337
C3-C4,1.480
C4-C5,1.510
C5-C6,1.494
C6-Cl7,1.755
C6-C4,1.500
N1-H8,1.006
N1-H9,1.007
C2-H10,1.082
C3-H11,1.085
C4-H12,1.083
C5-H13,1.079
C5-H14,1.079
C6-H15,1.078

angle,value (degrees)
N1-C2-C3,125.7
C2-C3-C4,123.8
C3-C4-C5,121.8
C3-C4-C6,119.6
C5-C4-C6,59.5
C4-C5-C6,59.9
C5-C6-Cl7,118.8
C5-C6-C4,60.6
Cl7-C6-C4,119.4